Calculated geometry (isolated molecules, Å, at the energy minimum)

22
C8H10O3S
H 3.0979 1.7601 -0.0399
H -3.3942 -3.7251 -2.0275
H -0.9195 -1.6070 1.4981
H 2.8027 1.6301 1.6929
C -2.6306 -3.0081 -2.3056
H -1.8616 -3.4910 -2.9050
O -2.3102 -2.7186 0.0634
C 1.3227 0.6965 0.5127
S 0.7763 0.2895 -1.0751
H 0.0723 2.5889 1.6580
C 0.6566 -0.0350 1.4521
C -0.3050 -0.9459 0.9164
H 2.4143 3.9336 0.9040
O -1.0584 -1.5310 -1.4050
C 1.6643 3.1663 0.7252
H 0.8530 0.0661 2.5098
C -0.3388 -0.8666 -0.4432
O 0.7111 3.3005 1.7596
C 2.3217 1.7882 0.7273
C -2.0194 -2.4383 -1.0633
H 1.2084 3.3556 -0.2518
H -3.0634 -2.2088 -2.9031

Structure: CC(=O)Oc1ccc(CCO)s1

18
C7H7FO2S
H 1.1176 4.4266 -1.1035
O -0.5464 2.8229 0.0049
C -1.3629 -1.2386 0.8499
H 1.5154 3.1436 -2.2732
C 0.4639 2.4937 -0.5448
H -1.2068 -3.8481 1.4673
C 0.1698 0.1674 -0.1144
C -0.3851 -2.1379 0.5418
H -1.6960 0.9501 0.6416
O 0.8933 1.2006 -0.6521
C -1.0575 0.1022 0.4793
F -0.6060 -4.3050 -0.3974
S 0.9524 -1.3634 -0.2227
C -0.3951 -3.6006 0.7853
H 0.5476 -3.9555 1.1990
H -2.2837 -1.5256 1.3357
H 2.4327 3.2672 -0.7788
C 1.4466 3.4003 -1.2180

Structure: CC(=O)Oc1ccc(CF)s1

18
C6H8O2SSi
H 4.3191 -1.9663 0.7170
H 3.5139 -2.2262 -0.8509
H -4.0071 2.5139 -0.2812
H -1.4277 2.4928 0.7931
C -1.9737 0.7777 -0.3909
H 0.9385 1.4198 1.1829
S -1.1773 -0.6750 -0.8683
C 3.3683 -2.1243 0.2224
C 0.1540 0.9706 0.6037
C -1.1324 1.5378 0.3832
H -3.8443 1.2737 -2.3452
H 2.9025 -3.0390 0.5820
O 1.2673 -1.1604 -0.1169
C 0.2584 -0.2371 -0.0255
C 2.4706 -0.9587 0.4991
H -4.6621 0.1932 -0.3773
Si -3.7070 1.1997 -0.8783
O 2.7392 0.0078 1.1510

Structure: CC(=O)Oc1ccc([SiH3])s1

17
C7H6F2OS
F 0.1610 -0.0833 -3.9400
H 1.1049 2.1623 -1.0171
C -0.3157 0.8949 -3.1268
H 1.0649 1.0391 1.3692
H 1.2309 -1.0403 2.9091
C -0.1789 -0.5136 0.5158
C -0.4502 -1.4315 1.6394
H -0.1499 -1.8349 3.7006
C 0.5614 0.6434 0.5008
O -1.1291 -2.4244 1.4704
H 0.1989 1.8232 -3.3703
C 0.5842 1.2470 -0.7784
H -0.2057 -0.1015 3.3022
S -0.8505 -0.8728 -1.0240
F -1.6310 1.0422 -3.4328
C 0.1441 -1.0812 2.9779
C -0.1392 0.5315 -1.6958

Structure: CC(=O)c1ccc(C(F)F)s1

19
C8H8O2S
O -1.7587 -0.7663 -2.9009
C 0.4205 -1.6827 -3.2265
C -0.2755 0.8707 0.9712
H 1.8251 -0.9064 -0.9107
H -0.0313 -2.1135 -4.1138
C 0.9459 0.3012 0.7167
O 0.4065 1.9600 3.0587
H 0.8445 -2.4706 -2.6052
H -1.3796 2.4349 2.0244
C -0.6311 -0.9140 -2.4687
C -0.5790 1.0276 3.5066
S -1.4032 0.5736 -0.2852
C -0.2428 -0.3339 -1.1748
H 1.2319 -1.0150 -3.5163
C -0.6616 1.6365 2.1739
C 0.9619 -0.3912 -0.5171
H -0.2355 0.0037 3.5806
H 1.7846 0.3991 1.3880
H -1.2225 1.3867 4.2992

Structure: CC(=O)c1ccc([C@H]2CO2)s1